Reaction enthalpies from bond strengths (calculated, gas phase, 298.15 K, bond dissociation enthalpies in kJ/mol, ±2 kJ/mol)

CC(C)(Cl)C[N+](=O)[O-] + C (methane) → CC (ethane) + CC(Cl)C[N+](=O)[O-]: ΔH 24 kJ/mol
  broken: C-C in CC(C)(Cl)C[N+](=O)[O-] 363, C-H in C (methane) 438
  formed: C-C in CC (ethane) 377, C-H in CC(Cl)C[N+](=O)[O-] 400